## Geometry and vibrations (computed, gas phase, Å, at the energy minimum)

### CS(=O)(=O)C[P@@H]CCO, C4H11O3PS

20
C4H11O3PS
H -2.0376 -0.1984 -2.3534
O -1.6378 1.5728 0.4812
H 2.8885 -1.3192 1.6475
H 0.3885 -1.9550 1.1948
H 3.5219 0.2658 1.1243
H 2.2264 0.1978 2.3496
H -0.7113 1.7723 0.2978
P -1.2881 -1.4132 -0.4514
H -2.3575 2.0709 -1.3985
C -2.2468 1.2025 -0.7428
C 0.0418 -1.0074 0.7796
C -1.4714 0.1152 -1.4724
H -0.3769 -0.3863 1.5691
C 2.6435 -0.2768 1.4660
H -0.5104 0.4916 -1.8195
H -0.4443 -2.1139 -1.3380
S 1.4736 -0.1744 0.1465
O 1.9897 -0.9127 -0.9678
H -3.2441 0.8467 -0.4867
O 1.1524 1.2216 -0.0263

Harmonic vibrations (cm^-1): 43, 112, 131, 148, 162, 209, 218, 267, 300, 319, 367, 460, 486, 522, 592, 643, 672, 714, 747, 790, 815, 873, 941, 957, 977, 982, 1025, 1114, 1146, 1166, 1171, 1215, 1245, 1328, 1352, 1359, 1394, 1416, 1450, 1462, 1463, 1467, 1521, 2427, 3018, 3045, 3061, 3064, 3088, 3114, 3141, 3168, 3178, 3736
Zero-point energy: 417.4 kJ/mol
Entropy at 298.15 K (vibrations below 60 cm^-1 counted as 60): 426.5 J/(mol K)
Rotational constants (GHz): 1.879, 0.868, 0.739

### CS(=O)(=O)C[P@@H]c1ccc([N+](=O)[O-])cc1, C8H10NO4PS

25
C8H10NO4PS
H -2.0180 -2.2807 0.1930
H -0.3102 -1.5830 1.6783
H -1.3473 2.3812 -0.8007
C -2.4940 -0.3491 -1.2265
C -1.3326 1.8324 0.1369
H 2.9412 0.2450 -1.5805
P -1.4786 -1.8852 -1.0456
H 0.7953 -0.7294 -2.3781
S -2.7139 0.7320 0.1829
O 4.0056 0.3479 2.1312
C 0.4068 -1.2127 0.9598
N 3.7695 0.3974 0.9341
C 2.4963 -0.1715 0.4686
H 1.8780 -0.6795 2.4495
H -0.4093 1.2753 0.2650
O -3.8895 1.5102 -0.0787
H -3.5138 -0.6525 -1.4725
H -1.4877 2.5123 0.9721
O -2.6255 -0.0518 1.3819
O 4.5094 0.8860 0.0934
C 1.6175 -0.6957 1.4032
C 1.0174 -0.7058 -1.3189
C 0.0921 -1.2162 -0.4023
C 2.2211 -0.1647 -0.8903
H -2.1299 0.2581 -2.0557

Harmonic vibrations (cm^-1): 33, 37, 50, 69, 108, 119, 173, 194, 206, 267, 285, 303, 311, 331, 371, 411, 460, 490, 509, 521, 528, 636, 644, 674, 704, 734, 757, 763, 798, 855, 864, 867, 870, 944, 972, 981, 988, 1000, 1035, 1118, 1123, 1132, 1137, 1187, 1205, 1220, 1312, 1340, 1352, 1370, 1385, 1413, 1421, 1460, 1460, 1520, 1584, 1632, 1646, 2448, 3057, 3062, 3119, 3165, 3177, 3182, 3206, 3235, 3236
Zero-point energy: 471.1 kJ/mol
Entropy at 298.15 K (vibrations below 60 cm^-1 counted as 60): 513.0 J/(mol K)
Rotational constants (GHz): 0.971, 0.259, 0.237

### CS(=O)(=O)[P@@H]CCN, C3H10NO2PS

18
C3H10NO2PS
H -1.7073 1.9948 1.5820
H 0.2223 -2.6177 0.6276
C 1.4506 -0.9925 -0.0539
H -1.6336 -2.0147 -0.7383
C 0.3646 -2.0301 -0.2805
O 0.1660 1.4624 -1.3302
H -0.7932 -0.7839 -1.4116
H 2.3762 -1.4688 0.2747
P 0.9698 0.1955 1.2742
H 2.1737 0.9317 1.2879
H 1.6595 -0.4439 -0.9727
O 0.6345 3.0190 0.5568
H -2.0205 0.7627 0.3098
H 0.6863 -2.7167 -1.0703
S 0.0798 1.7805 0.0758
C -1.6292 1.7522 0.5263
N -0.8926 -1.3469 -0.5744
H -2.1071 2.5165 -0.0831

Harmonic vibrations (cm^-1): 81, 108, 134, 175, 212, 225, 264, 271, 336, 358, 374, 460, 473, 554, 672, 732, 774, 807, 871, 902, 949, 979, 985, 1038, 1095, 1121, 1146, 1245, 1310, 1333, 1337, 1340, 1429, 1452, 1454, 1474, 1523, 1659, 2425, 3002, 3050, 3059, 3069, 3109, 3168, 3182, 3488, 3585
Zero-point energy: 375.6 kJ/mol
Entropy at 298.15 K (vibrations below 60 cm^-1 counted as 60): 408.0 J/(mol K)
Rotational constants (GHz): 2.303, 1.102, 0.951

### CS(=O)(=O)[P@@H]Cc1ccc(F)cc1, C8H10FO2PS

23
C8H10FO2PS
H -0.1408 -1.5428 -0.9171
P 1.8431 -0.6413 1.4524
C -1.3188 0.7689 0.0553
H -0.1635 0.4003 2.3832
C 0.6029 0.7191 1.6802
H 2.0061 -0.9954 2.8098
H 0.7794 2.6902 -2.5622
O 1.1666 -3.4621 1.7120
H 1.7737 2.0803 -0.3664
H -0.4118 -3.2949 -0.6672
H 1.1553 1.5529 2.1190
C -0.0031 1.1159 0.3621
C 0.7503 1.8065 -0.5893
C 0.2774 -2.4654 -0.5201
C -1.8777 1.1057 -1.1739
C 0.2085 2.1514 -1.8210
S 0.4639 -2.3031 1.2318
H -2.8957 0.8455 -1.4229
C -1.1004 1.7905 -2.0888
O -0.8285 -1.9702 1.7755
H -1.9035 0.2166 0.7777
F -1.6318 2.1183 -3.2772
H 1.2484 -2.6870 -0.9531

Harmonic vibrations (cm^-1): 25, 60, 66, 103, 140, 174, 213, 223, 269, 318, 338, 357, 382, 421, 426, 463, 466, 531, 552, 643, 667, 711, 729, 762, 802, 831, 834, 849, 856, 902, 962, 973, 979, 982, 1035, 1105, 1147, 1154, 1179, 1216, 1258, 1268, 1320, 1338, 1344, 1347, 1446, 1455, 1461, 1462, 1552, 1641, 1658, 2418, 3047, 3052, 3125, 3159, 3174, 3177, 3197, 3216, 3217
Zero-point energy: 443.7 kJ/mol
Entropy at 298.15 K (vibrations below 60 cm^-1 counted as 60): 477.6 J/(mol K)
Rotational constants (GHz): 1.278, 0.355, 0.323

### CS(=O)(=O)[P@@H]Cc1ccco1, C6H9O3PS

20
C6H9O3PS
H 3.2027 0.4783 -0.5741
C -0.4697 0.6273 -2.2206
C 1.4694 -0.3096 1.0096
O 0.9893 -1.4643 -1.7450
H -0.8758 0.1464 -3.1086
H 2.0786 -0.1065 1.8922
O -0.3874 0.8232 2.0809
S 1.1475 -0.0561 -2.0065
C -1.7334 0.6928 2.2417
H -1.0684 0.3900 -1.3441
C -1.0274 -1.0427 1.0359
H -2.2131 1.4634 2.8155
H -0.3777 1.6992 -2.3689
H -3.1962 -0.7777 1.6012
P 1.9189 0.9746 -0.2575
C 0.0287 -0.2483 1.3472
H -0.9791 -1.9468 0.4549
O 1.9638 0.3828 -3.1063
H 1.7093 -1.2985 0.6267
C -2.1801 -0.4273 1.6258

Harmonic vibrations (cm^-1): 29, 50, 78, 116, 164, 206, 219, 246, 320, 337, 346, 378, 462, 552, 608, 610, 668, 716, 734, 751, 804, 822, 838, 881, 891, 901, 952, 973, 980, 1028, 1094, 1141, 1154, 1183, 1226, 1272, 1289, 1343, 1346, 1424, 1444, 1455, 1464, 1548, 1639, 2419, 3052, 3055, 3137, 3159, 3174, 3258, 3269, 3293
Zero-point energy: 385.8 kJ/mol
Entropy at 298.15 K (vibrations below 60 cm^-1 counted as 60): 447.0 J/(mol K)
Rotational constants (GHz): 1.669, 0.565, 0.507

### C[S@@](=O)C[P@@H]Br, C2H6BrOPS

12
C2H6BrOPS
P 2.0309 -0.3110 1.3949
H 2.5149 -0.5623 0.0920
O 0.7287 -0.5476 -1.6513
S -0.2840 -0.6639 -0.5761
H -2.2690 0.5933 -0.1273
Br 1.5431 -2.4287 1.8827
C 0.3791 0.2714 0.8326
H 0.5060 1.3083 0.5071
H -1.1278 1.4733 -1.2037
C -1.5838 0.5130 -0.9699
H -2.1071 0.1251 -1.8400
H -0.3310 0.2291 1.6591

Harmonic vibrations (cm^-1): 41, 76, 148, 201, 220, 294, 367, 368, 410, 615, 696, 710, 759, 840, 919, 951, 967, 1096, 1139, 1184, 1332, 1397, 1453, 1475, 2413, 3028, 3041, 3114, 3148, 3157
Zero-point energy: 212.7 kJ/mol
Entropy at 298.15 K (vibrations below 60 cm^-1 counted as 60): 389.6 J/(mol K)
Rotational constants (GHz): 3.055, 0.756, 0.706